Isomers (calculated, gas phase, 298.15 K):

C8H10N2O (±0.02 eV)

isomer,enthalpy above the lowest of these (eV)
CC(=O)Nc1cc(C)ccn1,0.000
CC(C)(C=O)c1ncccn1,1.061
CC(=O)N/C=C\C=C\CC#N,1.409
CN(C)c1ncccc1C=O,1.436
N[C@@H]1C[N@@]1Oc1ccccc1,3.554

C15H18FN3O2 (±0.04 eV)

isomer,enthalpy above the lowest of these (eV)
O=C(Nc1ccncc1)N[C@@H]1OC[C@@]2(F)CC[C@]23CC[C@H]13,0.000
C=C(C)c1cc(C(N)=O)c2c(c1N/C=N\O)CCC[C@@H]2F,0.104
CNc1ccc(C(C)(C)C)cc1NC(=O)c1oncc1F,0.646

C9H16O (±0.009 eV)

isomer,enthalpy above the lowest of these (eV)
CC[C@H]1CC[C@H](C=O)CC1,0.000
CC[C@H]1CC[C@@H](C=O)CC1,0.016

C9H18OSSi (±0.02 eV)

isomer,enthalpy above the lowest of these (eV)
C=C[C@@H](S/C=C/CO)[Si](C)(C)C,0.000
C=C[C@@H](OC/C=C\S)[Si](C)(C)C,0.419
C[S@@](=O)/C=C/[C@@H]1C[C@H]1[Si](C)(C)C,0.649
C[S@@](=O)/C(=C/[Si](C)(C)C)C1CC1,0.700

C4H3F2N3O (±0.009 eV)

isomer,enthalpy above the lowest of these (eV)
O/N=C/n1nc(F)cc1F,0.000
O/N=C\n1nc(F)cc1F,0.028

C8H16ClNO (±0.02 eV)

isomer,enthalpy above the lowest of these (eV)
CC(C)CN(C)C(=O)CCCl,0.000
CC(C)(C)CN(C=O)CCCl,0.004
CC(C)CC(=O)N(C)CCCl,0.009

C13H18F2N4O2S (±0.04 eV)

isomer,enthalpy above the lowest of these (eV)
C[C@@H](c1ncsn1)[C@@H]1C[C@@H](NC(=O)NC2CC2)[C@H](F)[C@@H](F)O1,0.000
NNc1nnccc1C(=O)O[C@@H]1CC[C@@H](S)C[C@@H](C(F)F)C1,1.143
C=C[C@H]1CC[C@H](N(C(F)F)S(=O)(=O)c2cnc(C)nn2)CC1,1.850
CCO[C@@]1(C(F)F)CCS[C@@H](CO)C[C@H]1C#Cc1nnn[nH]1,3.464

C7H7NO (±0.018 eV)

isomer,enthalpy above the lowest of these (eV)
C#CC(=C)/C=C/C(N)=O,0.000
C=C[C@@H](C#CC)OC#N,1.342